Computed bonds broken and formed (gas phase, 298.15 K, bond dissociation enthalpies in kJ/mol, machine-learned potential, ±2 kJ/mol):

Cc1cc(CO)ccn1 + N (ammonia) → CN (methylamine) + OCc1ccncc1; broken C-C in Cc1cc(CO)ccn1 418.2, N-H in N (ammonia) 448.6; formed C-N in CN (methylamine) 352.4, C-H in OCc1ccncc1 449.0; ΔH 866.8 - 801.4 = 65.4 kJ/mol